Geometry (calculated, isolated molecules, Å, at the energy minimum)

**C=C(OCC)n1nnnc1Cl, C5H7ClN4O**

Rotational constants (GHz): 1.499, 0.715, 0.547

18
C=C(OCC)n1nnnc1Cl
O -0.0487 0.5582 -0.0734
C -1.1948 1.2456 0.4331
C 2.2538 -1.2751 -0.0441
H -0.4813 3.1390 -0.2800
N 1.1840 -2.0827 -1.7554
N 2.4168 -2.4469 -1.7999
N 3.1212 -1.9603 -0.7417
C -0.1962 -0.7615 -0.2580
H -2.2469 -1.0972 0.0825
Cl 2.5562 -0.4830 1.4127
H -1.6411 3.2402 1.0498
H -1.2001 -2.5783 -0.3269
C -0.7951 2.6807 0.6550
N 1.0466 -1.3284 -0.6392
H -2.0058 1.1634 -0.2935
C -1.2847 -1.5198 -0.1494
H -1.5091 0.7644 1.3620
H 0.0252 2.7417 1.3665

**CO[C@H](O)Cc1ccccc1, C9H12O2**

Rotational constants (GHz): 2.206, 0.694, 0.621

23
CO[C@H](O)Cc1ccccc1
C -2.6284 -0.6339 1.2314
H 1.1568 -1.3727 1.0796
C -0.5867 -0.8625 -0.0558
H 3.0907 1.8476 -1.8110
H -3.6883 -0.4247 1.2662
C 0.1417 -0.7654 -1.3677
C -0.5762 -1.2211 2.3375
H 0.9079 -1.5363 -1.4410
C -1.9536 -0.5926 0.0141
C 2.6720 1.8120 -0.8011
H -2.4939 -0.3544 -0.8934
C -1.9401 -0.9486 2.3959
O 1.8711 0.6566 -0.6329
H 1.2137 0.6824 -2.5712
O -0.0757 1.6580 -1.4183
C 0.8192 0.5878 -1.5548
H -0.5588 -0.9005 -2.1912
H 3.4800 1.7416 -0.0795
C 0.0951 -1.1750 1.1226
H -0.5478 1.5328 -0.5877
H -2.4615 -0.9850 3.3419
H -0.0352 -1.4666 3.2404
H 2.0979 2.7204 -0.6239

**COc1ccc(NC(=O)NN(C)C)cc1, C10H15N3O2**

Rotational constants (GHz): 1.782, 0.235, 0.217

30
COc1ccc(NC(=O)NN(C)C)cc1
C 2.2634 1.9843 -0.0917
H 1.0890 1.1572 -1.6927
H 2.9061 2.5218 -0.7716
N -0.6777 -0.2998 -0.2333
C -1.9972 -3.4383 -0.7096
C -1.0891 -0.4946 -1.5142
H -0.0778 0.0372 2.2653
H -1.2374 -0.7784 0.4555
H -0.9149 -3.3457 -0.7638
C 0.5798 0.5825 1.5997
N -2.2441 -1.2735 -1.6065
H 5.0002 4.0179 1.7088
H -2.2575 -4.0628 0.1424
H 1.7519 1.4119 3.1960
H -4.4932 -2.6239 -1.3116
O -0.5766 -0.0361 -2.5179
C 0.3826 0.5035 0.2165
O 3.4277 2.7876 1.8953
H -4.2892 -2.7938 0.4440
H -4.4228 -1.1788 -0.2803
H -2.3417 -1.6729 -2.5341
H 3.7596 4.2463 0.4574
C 2.4522 2.0590 1.2822
H 4.8502 2.8410 0.3858
C 4.3020 3.5093 1.0526
C 1.5996 1.3491 2.1284
C -4.0326 -2.1823 -0.4185
N -2.5832 -2.1152 -0.5317
C 1.2320 1.2094 -0.6265
H -2.3612 -3.9221 -1.6258

**COC(=O)/C=C/C=N/Oc1ccccc1, C11H11NO3**

Rotational constants (GHz): 3.079, 0.156, 0.149

26
COC(=O)/C=C/C=N/Oc1ccccc1
C -1.4250 -0.0514 -5.1419
O 0.3937 -0.2803 4.4119
O 0.1809 0.2722 -1.9214
H -3.3845 -0.8142 -5.5882
O 2.4804 0.5335 4.6183
C 0.6435 0.1015 1.5908
C -2.0434 -0.5870 -2.4729
C 2.3563 0.3416 6.0318
H -0.2916 -0.3177 1.9391
H 0.4700 0.6493 -4.3834
H 1.7241 0.7351 -0.2253
H -1.1783 0.1574 -6.1731
C -0.4966 0.2272 -4.1493
H 3.2942 0.6811 6.4548
H 2.5542 0.8250 2.1659
C 0.8043 0.3137 0.1710
C -0.8158 -0.0437 -2.8236
C 1.6060 0.4055 2.4719
C 1.3952 0.1717 3.9150
H 2.1888 -0.7084 6.2556
N -0.1637 -0.0067 -0.6074
C -2.6630 -0.5967 -4.8145
C -2.9616 -0.8596 -3.4839
H -2.2729 -0.7904 -1.4407
H -3.9201 -1.2832 -3.2189
H 1.5247 0.9244 6.4184